Computed geometry and vibrations of N#CCC(=O)C(=O)C[N+](=O)[O-], C5H4N2O4 (gas phase, Å, at the energy minimum)

Harmonic vibrations (cm^-1): 31, 35, 57, 90, 120, 145, 222, 305, 337, 355, 414, 432, 539, 574, 599, 653, 747, 826, 910, 935, 953, 986, 1051, 1215, 1222, 1275, 1333, 1381, 1406, 1443, 1452, 1622, 1786, 1790, 2314, 3062, 3111, 3112, 3185
Zero-point energy: 251 kJ/mol
Entropy at 298.15 K (vibrations below 60 cm^-1 counted as 60): 438.7 J/(mol K)
Rotational constants (GHz): 2.136, 0.663, 0.579

15
N#CCC(=O)C(=O)C[N+](=O)[O-] C5H4N2O4
N -1.88 -3.69 -0.09
C -1.18 -2.83 -0.42
C -0.30 -1.75 -0.85
C -0.61 -0.44 -0.17
O -1.42 -0.28 0.71
C 0.17 0.77 -0.70
O 0.58 0.80 -1.83
C 0.30 1.93 0.25
N 1.05 1.47 1.46
O 1.61 0.39 1.37
O 1.07 2.21 2.42
H 0.74 -2.00 -0.62
H -0.35 -1.61 -1.93
H 0.88 2.73 -0.20
H -0.67 2.30 0.60